## Heats of reaction (calculated, isolated molecules, 298.15 K, ±4 kJ/mol)

reaction: type | ΔH (kJ/mol)
- O=C(CC(=O)c1cccs1)B(O)O + O -> O=C(CC(O)(O)c1cccs1)B(O)O: hydration of the carbonyl group | -12
- O=C(CC(=O)c1cccs1)B(O)O + ClCl -> O=C(CC(=O)c1sccc1Cl)B(O)O + Cl: chlorination of the aromatic ring | -105
- O=C(CC(=O)c1ccncc1)Oc1ccccc1 + C#N -> N#CC(O)(CC(=O)Oc1ccccc1)c1ccncc1: addition of hydrogen cyanide to the carbonyl group | -49
- O=C(CC(=O)c1ccncc1)Oc1ccccc1 + C -> CC(=O)Oc1ccccc1 + CC(=O)c1ccncc1: exchange of groups with methane | 1